**Calculated conformers (gas phase, atoms numbered as in the SMILES, hydrogens last, machine-learned potential, ±0.1 kcal/mol)**

C=C(C)[C@@H](Br)CCc1ccncc1:

conformer: shape | energy above the lowest (kcal/mol)
- 1: C1-C2-C4-Br5 112°; C2-C4-C6-C7 174°; C4-C6-C7-C8 -58°; C6-C7-C8-C9 -75° | 0.00
- 2: C1-C2-C4-Br5 111°; C2-C4-C6-C7 61°; C4-C6-C7-C8 62°; C6-C7-C8-C9 66° | 0.20
- 3: C1-C2-C4-Br5 -112°; C2-C4-C6-C7 174°; C4-C6-C7-C8 -57°; C6-C7-C8-C9 106° | 0.61
- 4: C1-C2-C4-Br5 112°; C2-C4-C6-C7 61°; C4-C6-C7-C8 178°; C6-C7-C8-C9 88° | 0.86
- 5: C1-C2-C4-Br5 111°; C2-C4-C6-C7 170°; C4-C6-C7-C8 -180°; C6-C7-C8-C9 88° | 0.91

C=C(C)CC[C@@H](Br)C(=O)O:

- 1: C1-C2-C4-C5 115°; C2-C4-C5-C6 -56°; C4-C5-C6-Br7 176°; C5-C6-C8-O9 -23°; C6-C8-O10-H21 178° | 0.00
- 2: C1-C2-C4-C5 -112°; C2-C4-C5-C6 58°; C4-C5-C6-Br7 66°; C5-C6-C8-O9 128°; C6-C8-O10-H21 -179° | 0.62
- 3: C1-C2-C4-C5 111°; C2-C4-C5-C6 -179°; C4-C5-C6-Br7 174°; C5-C6-C8-O9 -26°; C6-C8-O10-H21 178° | 0.74
- 4: C1-C2-C4-C5 115°; C2-C4-C5-C6 -60°; C4-C5-C6-Br7 179°; C5-C6-C8-O9 132°; C6-C8-O10-H21 -178° | 0.76
- 5: C1-C2-C4-C5 2°; C2-C4-C5-C6 177°; C4-C5-C6-Br7 66°; C5-C6-C8-O9 -22°; C6-C8-O10-H21 178° | 1.01

C=C(C)CC[C@@H](Br)C(C)(C)C:

- 1: C1-C2-C4-C5 -115°; C2-C4-C5-C6 60°; C4-C5-C6-Br7 68°; C5-C6-C8-C9 -56° | 0.00
- 2: C1-C2-C4-C5 3°; C2-C4-C5-C6 178°; C4-C5-C6-Br7 69°; C5-C6-C8-C9 64° | 0.94
- 3: C1-C2-C4-C5 13°; C2-C4-C5-C6 69°; C4-C5-C6-Br7 68°; C5-C6-C8-C9 -55° | 0.95
- 4: C1-C2-C4-C5 -110°; C2-C4-C5-C6 177°; C4-C5-C6-Br7 69°; C5-C6-C8-C9 -180° | 0.98

C=C(C)CC[C@@H](Br)Oc1ccccc1:

- 1: C1-C2-C4-C5 110°; C2-C4-C5-C6 -57°; C4-C5-C6-Br7 178°; C5-C6-O8-C9 159°; C6-O8-C9-C10 9° | 0.00
- 2: C1-C2-C4-C5 2°; C2-C4-C5-C6 -179°; C4-C5-C6-Br7 176°; C5-C6-O8-C9 162°; C6-O8-C9-C10 -173° | 1.04
- 3: C1-C2-C4-C5 1°; C2-C4-C5-C6 -178°; C4-C5-C6-Br7 -66°; C5-C6-O8-C9 161°; C6-O8-C9-C10 7° | 1.19
- 4: C1-C2-C4-C5 -15°; C2-C4-C5-C6 -66°; C4-C5-C6-Br7 178°; C5-C6-O8-C9 159°; C6-O8-C9-C10 119° | 1.62
- 5: C1-C2-C4-C5 -124°; C2-C4-C5-C6 61°; C4-C5-C6-Br7 163°; C5-C6-O8-C9 164°; C6-O8-C9-C10 119° | 2.23

C=C(C)CC[C@@H](Br)c1ccc(F)cc1:

- 1: C1-C2-C4-C5 -112°; C2-C4-C5-C6 58°; C4-C5-C6-Br7 64°; C5-C6-C8-C9 122° | 0.00
- 2: C1-C2-C4-C5 -15°; C2-C4-C5-C6 -67°; C4-C5-C6-Br7 179°; C5-C6-C8-C9 119° | 0.57
- 3: C1-C2-C4-C5 112°; C2-C4-C5-C6 -179°; C4-C5-C6-Br7 176°; C5-C6-C8-C9 124° | 0.78
- 4: C1-C2-C4-C5 14°; C2-C4-C5-C6 67°; C4-C5-C6-Br7 65°; C5-C6-C8-C9 122° | 0.90
- 5: C1-C2-C4-C5 -1°; C2-C4-C5-C6 178°; C4-C5-C6-Br7 64°; C5-C6-C8-C9 -55° | 0.94

C=C(C)CC[C@@H](Br)c1ccccc1:

- 1: C1-C2-C4-C5 121°; C2-C4-C5-C6 -59°; C4-C5-C6-Br7 176°; C5-C6-C8-C9 123° | 0.00
- 2: C1-C2-C4-C5 -113°; C2-C4-C5-C6 58°; C4-C5-C6-Br7 64°; C5-C6-C8-C9 -58° | 0.34
- 3: C1-C2-C4-C5 1°; C2-C4-C5-C6 -180°; C4-C5-C6-Br7 176°; C5-C6-C8-C9 125° | 0.99
- 4: C1-C2-C4-C5 -111°; C2-C4-C5-C6 179°; C4-C5-C6-Br7 176°; C5-C6-C8-C9 124° | 1.12
- 5: C1-C2-C4-C5 11°; C2-C4-C5-C6 69°; C4-C5-C6-Br7 67°; C5-C6-C8-C9 -51° | 1.30